# Reaction enthalpies from bond strengths, computed (gas phase, 298.15 K, bond dissociation enthalpies in kcal/mol, ±0.5 kcal/mol)

C#Cc1ccncc1O + Br → C#Cc1ccncc1Br + O: ΔH 0.9 kcal/mol
  broken: C-O in C#Cc1ccncc1O 114.5, Br-H in Br 87.2
  formed: C-Br in C#Cc1ccncc1Br 82.2, O-H in O 118.6

C=Cc1cnccc1C + Cl → CCl + C=Cc1cccnc1: ΔH 10.0 kcal/mol
  broken: C-C in C=Cc1cnccc1C 102.2, Cl-H in Cl 103.0
  formed: C-Cl in CCl 83.6, C-H in C=Cc1cccnc1 111.6